**Computed conformers (isolated molecules, atoms numbered as in the SMILES, hydrogens last, machine-learned potential, ±0.1 kcal/mol)**

C1CC(C[C@]23CCC[C@H]2[C@H]2SCC[C@@H]2NC3)C1:

conformer	shape	relative energy (kcal/mol)
1	C2-C3-C4-C5 175°; C3-C4-C5-C6 -61°; C4 on C5 axial; C6 on C5 equatorial; C8 on C9 axial; S11 on C10 equatorial; C13 on C14 equatorial	0.00
2	C2-C3-C4-C5 87°; C3-C4-C5-C6 71°; C4 on C5 axial; C6 on C5 equatorial; C8 on C9 axial; S11 on C10 equatorial; C13 on C14 equatorial	0.34
3	C2-C3-C4-C5 -176°; C3-C4-C5-C6 76°; C4 on C5 axial; C6 on C5 equatorial; C8 on C9 axial; S11 on C10 equatorial; C13 on C14 equatorial	0.65
4	C2-C3-C4-C5 -172°; C3-C4-C5-C6 67°; C4 on C5 axial; C6 on C5 equatorial; C8 on C9 axial; S11 on C10 equatorial; C13 on C14 equatorial	1.66
5	C2-C3-C4-C5 -176°; C3-C4-C5-C6 -58°; C4 on C5 axial; C6 on C5 equatorial; C8 on C9 axial; S11 on C10 equatorial; C13 on C14 equatorial	1.90

C1CC(C[C@]23CCC[C@H]2[C@@H]2SCC[C@H]2NC3)C1:

conformer	shape	relative energy (kcal/mol)
1	C2-C3-C4-C5 -90°; C3-C4-C5-C6 163°; C4 on C5 equatorial; C6 on C5 axial; C8 on C9 equatorial; S11 on C10 equatorial; C13 on C14 equatorial	0.00
2	C2-C3-C4-C5 -177°; C3-C4-C5-C6 -65°; C4 on C5 equatorial; C6 on C5 axial; C8 on C9 equatorial; S11 on C10 equatorial; C13 on C14 equatorial	0.14
3	C2-C3-C4-C5 -88°; C3-C4-C5-C6 -72°	2.02
4	C2-C3-C4-C5 -72°; C3-C4-C5-C6 62°; C4 on C5 equatorial; C6 on C5 axial; C8 on C9 equatorial; S11 on C10 equatorial; C13 on C14 equatorial	2.17
5	C2-C3-C4-C5 -176°; C3-C4-C5-C6 53°	2.47

C1CC(C[C@]23CCC[C@H]2[C@@H]2SCC[C@@H]2NC3)C1:

conformer	shape	relative energy (kcal/mol)
1	C2-C3-C4-C5 174°; C3-C4-C5-C6 -59°; C4 on C5 axial; C6 on C5 equatorial; C8 on C9 axial; S11 on C10 axial; C13 on C14 equatorial	0.00
2	C2-C3-C4-C5 -180°; C3-C4-C5-C6 70°; C4 on C5 axial; C6 on C5 equatorial; C8 on C9 axial; S11 on C10 axial; C13 on C14 equatorial	0.09
3	C2-C3-C4-C5 77°; C3-C4-C5-C6 -58°; C4 on C5 axial; C6 on C5 equatorial; C8 on C9 axial; S11 on C10 axial; C13 on C14 equatorial	0.18
4	C2-C3-C4-C5 69°; C3-C4-C5-C6 49°; C4 on C5 axial; C6 on C5 equatorial; C8 on C9 axial; S11 on C10 axial; C13 on C14 equatorial	0.82
5	C2-C3-C4-C5 -173°; C3-C4-C5-C6 67°	2.06

C1CC(C[C@H]2CN[C@H]3CCS[C@@H]3C2)C1:

conformer	shape	relative energy (kcal/mol)
1	C2-C3-C4-C5 -172°; C3-C4-C5-C6 176°	0.00
2	C2-C3-C4-C5 65°; C3-C4-C5-C6 71°	0.83
3	C2-C3-C4-C5 -178°; C3-C4-C5-C6 173°	1.07
4	C2-C3-C4-C5 -78°; C3-C4-C5-C6 71°	1.30
5	C2-C3-C4-C5 -173°; C3-C4-C5-C6 -53°	1.79

C1C[C@H](CCC[C@]23CCCC[C@H]2CSC3)[C@H]2CC[C@@H]2C1:

conformer	shape	relative energy (kcal/mol)
1	C2-C3-C4-C5 61°; C3-C4-C5-C6 -98°; C4-C5-C6-C7 168°; C5-C6-C7-C8 168°; C4 on C3 equatorial; C17 on C16 equatorial; C18 on C19 equatorial; C6 on C7 axial; C15 on C7 equatorial; C13 on C12 axial	0.00
2	C2-C3-C4-C5 -179°; C3-C4-C5-C6 -61°; C4-C5-C6-C7 -165°; C5-C6-C7-C8 -59°	1.00
3	C2-C3-C4-C5 -175°; C3-C4-C5-C6 -60°; C4-C5-C6-C7 -66°; C5-C6-C7-C8 -44°	2.99
4	C2-C3-C4-C5 58°; C3-C4-C5-C6 61°; C4-C5-C6-C7 -179°; C5-C6-C7-C8 61°	3.05
5	C2-C3-C4-C5 62°; C3-C4-C5-C6 176°; C4-C5-C6-C7 173°; C5-C6-C7-C8 174°	3.43

C1C[C@H](CCC[C@]23CCCC[C@H]2CSC3)[C@@H]2CC[C@@H]2C1:

conformer	shape	relative energy (kcal/mol)
1	C2-C3-C4-C5 -179°; C3-C4-C5-C6 -61°; C4-C5-C6-C7 -174°; C5-C6-C7-C8 178°	0.00
2	C2-C3-C4-C5 59°; C3-C4-C5-C6 65°; C4-C5-C6-C7 -176°; C5-C6-C7-C8 -59°	0.04
3	C2-C3-C4-C5 132°; C3-C4-C5-C6 177°; C4-C5-C6-C7 -174°; C5-C6-C7-C8 -59°	0.55
4	C2-C3-C4-C5 57°; C3-C4-C5-C6 173°; C4-C5-C6-C7 176°; C5-C6-C7-C8 66°	0.82
5	C2-C3-C4-C5 165°; C3-C4-C5-C6 179°; C4-C5-C6-C7 176°; C5-C6-C7-C8 -172°	1.11